Electron affinities of radicals (computed, isolated molecules, 298.15 K, from a machine-learned potential, ±0.5 kcal/mol)

| radical | anion | electron affinity (kcal/mol) |
| --- | --- | --- |
| C=C(C=CCl)c1ccc([NH])cc1 | C=C(C=CCl)c1ccc([NH-])cc1 | 46.6 |